# Computed deprotonation enthalpies (gas phase, 298.15 K, ±0.5 kcal/mol)

## C=Cc1cc([N+](=O)[O-])c(N)o1

ion formed: atom | deprotonation enthalpy (kcal/mol)
C=Cc1cc([N+](=O)[O-])c([NH-])o1: N | 331.6

## C=Cc1oc(C(N)=O)cc1C(F)(F)F

C=Cc1oc(C([NH-])=O)cc1C(F)(F)F: N | 348.2

## C=Cc1oc(CN)cc1[N+](=O)[O-]

C=Cc1oc(C[NH-])cc1[N+](=O)[O-]: N | 380.1

## C=Cc1oc(N)cc1O

C=Cc1oc(N)cc1[O-]: O | 345.0
C=Cc1oc([NH-])cc1O: N | 351.5

## C=Cc1oc(OC(C)=O)cc1N

C=Cc1oc(OC([CH2-])=O)cc1N: C | 356.1
C=Cc1oc(OC(C)=O)cc1[NH-]: N | 357.3